**Electron affinities of radicals (computed, isolated molecules, 298.15 K, ±1.9 kJ/mol)**

radical: anion; electron affinity (kJ/mol)
- [N-]=[N+]=N[CH]C(=O)OCO: [N-]=[N+]=N[CH-]C(=O)OCO; 197.2
- N#C[CH]C1CC(=O)N1: N#C[CH-]C1CC(=O)N1; 208.9
- N#CCC1[CH]C(=O)N1: N#CCC1[CH-]C(=O)N1; 220.7
- N#CCC1CC(=O)[N]1: N#CCC1CC(=O)[N-]1; 322.1
- CCc1cnccc1[S]: CCc1cnccc1[S-]; 277.8